Isomers of C11H13NO4, computed (isolated molecules, 298.15 K, machine-learned potential, ±0.3 kcal/mol)

isomer	ΔH relative to the lowest isomer listed (kcal/mol)
COc1ccc(/C(COC(C)=O)=N\O)cc1	0.6
COc1ccc(/C(COC(C)=O)=N/O)cc1	0.0